# Enthalpies of isomers (computed, isolated molecules, 298.15 K)

## C16H31N3 (±0.3 kcal/mol)

isomer,enthalpy above the lowest of these (kcal/mol)
NC[C@@H]1CCCC[C@@H](CN[C@@H]2CC[C@H]3CCC[C@H]32)N1,0.0
NC[C@@H]1CCCC[C@H](CN[C@@H]2CC[C@@H]3CCC[C@@H]32)N1,0.2
NC[C@@H]1CCCC[C@@H](CN[C@H]2CC[C@H]3CCC[C@H]32)N1,3.2
NC[C@@H]1CCCC[C@@H](CN[C@H]2CC[C@H]3CCC[C@@H]32)N1,8.4

## C5H7BrF3N (±0.5 kcal/mol)

isomer,enthalpy above the lowest of these (kcal/mol)
FC(F)(F)N1CC[C@@H](Br)C1,0.0
FC(F)(F)[C@@H]1CCN(Br)C1,18.1

## C14H18 (±0.6 kcal/mol)

isomer,enthalpy above the lowest of these (kcal/mol)
CC(C)C=C=CCCc1ccccc1,0.0
CC(C)CC=C=CCc1ccccc1,1.3

## C8H9N3OS (±0.2 kcal/mol)

isomer,enthalpy above the lowest of these (kcal/mol)
O=C(N[C@@H]1C[C@@H]2C[C@@H]21)c1nncs1,0.0
O=C(N[C@@H]1C[C@H]2C[C@H]21)c1nncs1,1.8

## C9H18OSi (±0.2 kcal/mol)

isomer,enthalpy above the lowest of these (kcal/mol)
C[Si](C)(C)[C@@H]1O[C@H]1C1CCC1,0.0
C[Si](C)(C)[C@@H]1O[C@@H]1C1CCC1,2.4

## C10H12O2 (±0.2 kcal/mol)

isomer,enthalpy above the lowest of these (kcal/mol)
C#C/C=C/[C@@H](CC(C)=O)OC=C,0.0
C#C/C=C\[C@@H](CC(C)=O)OC=C,0.3

## C11H15BrN4OS2 (±0.3 kcal/mol)

isomer,enthalpy above the lowest of these (kcal/mol)
O=C(N[C@@H]1CS[C@H]2SCCC[C@@H](Br)[C@@H]21)c1nnc[nH]1,0.0
O=C(N[C@@H]1CS[C@@H]2SCCC[C@@H](Br)[C@H]21)c1nnc[nH]1,0.2
O=C(N[C@@H]1CS[C@@H]2SCCC[C@H](Br)[C@H]21)c1nnc[nH]1,0.6
O=C(N[C@@H]1CS[C@@H]2SCCC[C@H](Br)[C@@H]21)c1nnc[nH]1,5.0

## C7H10O4 (±0.2 kcal/mol)

isomer,enthalpy above the lowest of these (kcal/mol)
CC[C@@H]1C[C@@H](C(=O)O)OC1=O,0.0
CC[C@@H]1C[C@H](C(=O)O)OC1=O,0.0